**Computed conformers (isolated molecules, atoms numbered as in the SMILES, hydrogens last, ±0.1 kcal/mol)**

**CC(C)C[C@@H](O)c1ccc(N)cc1**

conformer,shape,relative energy (kcal/mol)
1,C1-C2-C4-C5 175°; C2-C4-C5-O6 180°; C4-C5-O6-H24 173°; C4-C5-C7-C8 -66°; C9-C10-N11-H27 157°,0.00
2,C1-C2-C4-C5 -175°; C2-C4-C5-O6 56°; C4-C5-O6-H24 171°; C4-C5-C7-C8 -73°; C9-C10-N11-H27 -156°,0.02
3,C1-C2-C4-C5 87°; C2-C4-C5-O6 174°; C4-C5-O6-H24 172°; C4-C5-C7-C8 109°; C9-C10-N11-H27 26°,1.20
4,C1-C2-C4-C5 -63°; C2-C4-C5-O6 -180°; C4-C5-O6-H24 -48°; C4-C5-C7-C8 107°; C9-C10-N11-H27 155°,1.36
5,C1-C2-C4-C5 -69°; C2-C4-C5-O6 73°; C4-C5-O6-H24 171°; C4-C5-C7-C8 102°; C9-C10-N11-H27 155°,1.49

**C[C@@H](O)C(F)F**

conformer,shape,relative energy (kcal/mol)
1,C1-C2-O3-H11 -178°; C1-C2-C4-F5 -178°,0.00
2,C1-C2-O3-H11 175°; C1-C2-C4-F5 -58°,1.26
3,C1-C2-O3-H11 -49°; C1-C2-C4-F5 68°,2.15
4,C1-C2-O3-H11 -58°; C1-C2-C4-F5 -62°,4.22